## Calculated electron affinities of radicals (gas phase, 298.15 K, from a machine-learned potential, ±2 kJ/mol)

| radical | anion | electron affinity (kJ/mol) |
| --- | --- | --- |
| [NH]C(=O)C1CCN(Cl)C1 | [NH-]C(=O)C1CCN(Cl)C1 | 307.7 |
| NC(=O)[C]1CCN(Cl)C1 | NC(=O)[C-]1CCN(Cl)C1 | 167.1 |